Conformers (computed, gas phase, atoms numbered as in the SMILES, hydrogens last, ±0.4 kJ/mol)

**C=C(C)[C@@H]1N[C@H]1Cc1ccccc1**

{"conformer": "1", "shape": "C1-C2-C4-N5 -11°; N5-C6-C7-C8 -80°; C6-C7-C8-C9 -103°", "energy_above_the_lowest_kj_per_mol": 0.0}
{"conformer": "2", "shape": "C1-C2-C4-N5 -9°; N5-C6-C7-C8 159°; C6-C7-C8-C9 87°", "energy_above_the_lowest_kj_per_mol": 0.4}
{"conformer": "3", "shape": "C1-C2-C4-N5 99°; N5-C6-C7-C8 -82°; C6-C7-C8-C9 69°", "energy_above_the_lowest_kj_per_mol": 3.1}
{"conformer": "4", "shape": "C1-C2-C4-N5 103°; N5-C6-C7-C8 163°; C6-C7-C8-C9 -68°", "energy_above_the_lowest_kj_per_mol": 4.1}
{"conformer": "5", "shape": "C1-C2-C4-N5 103°; N5-C6-C7-C8 159°; C6-C7-C8-C9 80°", "energy_above_the_lowest_kj_per_mol": 4.2}

**C=C(C)[C@@H]1N[C@@H]1N**

{"conformer": "1", "shape": "C1-C2-C4-N5 -10°; N5-C6-N7-H16 -42°", "energy_above_the_lowest_kj_per_mol": 0.0}
{"conformer": "2", "shape": "C1-C2-C4-N5 125°; N5-C6-N7-H16 -42°", "energy_above_the_lowest_kj_per_mol": 6.7}
{"conformer": "3", "shape": "C1-C2-C4-N5 -1°; N5-C6-N7-H16 -64°", "energy_above_the_lowest_kj_per_mol": 12.5}
{"conformer": "4", "shape": "C1-C2-C4-N5 -172°; N5-C6-N7-H16 -139°", "energy_above_the_lowest_kj_per_mol": 13.5}

**C=C(C)[C@@H]1N[C@H]1N**

{"conformer": "1", "shape": "C1-C2-C4-N5 -6°; N5-C6-N7-H16 -90°", "energy_above_the_lowest_kj_per_mol": 0.0}
{"conformer": "2", "shape": "C1-C2-C4-N5 101°; N5-C6-N7-H16 39°", "energy_above_the_lowest_kj_per_mol": 4.4}
{"conformer": "3", "shape": "C1-C2-C4-N5 -8°; N5-C6-N7-H16 46°", "energy_above_the_lowest_kj_per_mol": 4.6}

**C=C(C)[C@@H]1N[C@H]1Oc1ccccc1**

{"conformer": "1", "shape": "C1-C2-C4-N5 -9°; N5-C6-O7-C8 -83°; C6-O7-C8-C9 -172°", "energy_above_the_lowest_kj_per_mol": 0.0}
{"conformer": "2", "shape": "C1-C2-C4-N5 -154°; N5-C6-O7-C8 156°; C6-O7-C8-C9 173°", "energy_above_the_lowest_kj_per_mol": 1.1}
{"conformer": "3", "shape": "C1-C2-C4-N5 1°; N5-C6-O7-C8 158°; C6-O7-C8-C9 178°", "energy_above_the_lowest_kj_per_mol": 1.4}
{"conformer": "4", "shape": "C1-C2-C4-N5 111°; N5-C6-O7-C8 -82°; C6-O7-C8-C9 10°", "energy_above_the_lowest_kj_per_mol": 5.2}
{"conformer": "5", "shape": "C1-C2-C4-N5 100°; N5-C6-O7-C8 -84°; C6-O7-C8-C9 -170°", "energy_above_the_lowest_kj_per_mol": 8.3}